Calculated enthalpies of homolysis (isolated molecules, 298.15 K, from a machine-learned potential, ±2 kJ/mol):

C=CCCC(=O)C=CS(C)=O:

| bond | radicals formed | enthalpy of homolysis (kJ/mol) |
| --- | --- | --- |
| C-S | C=CCCC(=O)C=C[S]=O + [CH3] (methyl radical) | 211.5 |
| C-S | [CH]=CC(=O)CCC=C + C[S]=O | 269.0 |
| C-C | [CH2]C=C (allyl radical) + [CH2]C(=O)C=CS(C)=O | 287.8 |
| C-C | [CH2]CC=C + CS(=O)C=C[C]=O | 344.2 |
| C-H | C=C[CH]CC(=O)C=CS(C)=O + [H] (hydrogen atom) | 358.1 |
| C-H | C=CC[CH]C(=O)C=CS(C)=O + [H] (hydrogen atom) | 380.7 |
| C-C | C=CCC[C]=O + [CH]=CS(C)=O | 398.5 |
| C-C | [CH]=C (vinyl radical) + [CH2]CC(=O)C=CS(C)=O | 419.2 |
| C-H | [CH2]S(=O)C=CC(=O)CCC=C + [H] (hydrogen atom) | 427.9 |
| C-H | C=[C]CCC(=O)C=CS(C)=O + [H] (hydrogen atom) | 451.6 |
| C-H | C=CCCC(=O)[C]=CS(C)=O + [H] (hydrogen atom) | 455.3 |
| C-H | C=CCCC(=O)C=[C]S(C)=O + [H] (hydrogen atom) | 460.9 |
| C-H | [CH]=CCCC(=O)C=CS(C)=O + [H] (hydrogen atom) | 464.5 |

OCc1ccc2c(-c3ccccc3)c[nH]c2c1:

| bond | radicals formed | enthalpy of homolysis (kJ/mol) |
| --- | --- | --- |
| C-O | [OH] (hydroxyl radical) + [CH2]c1ccc2c(-c3ccccc3)c[nH]c2c1 | 337.1 |
| C-H | O[CH]c1ccc2c(-c3ccccc3)c[nH]c2c1 + [H] (hydrogen atom) | 345.4 |
| N-H | OCc1ccc2c(c1)[N]C=C2c1ccccc1 + [H] (hydrogen atom) | 366.3 |
| C-C | [CH2]O + [c]1ccc2c(-c3ccccc3)c[nH]c2c1 | 415.9 |
| O-H | [O]Cc1ccc2c(-c3ccccc3)c[nH]c2c1 + [H] (hydrogen atom) | 436.5 |
| C-H | OCc1ccc2c(-c3[c]cccc3)c[nH]c2c1 + [H] (hydrogen atom) | 468.4 |
| C-H | OCc1ccc2c(-c3c[c]ccc3)c[nH]c2c1 + [H] (hydrogen atom) | 470.4 |
| C-H | OCc1c[c]c2c(-c3ccccc3)c[nH]c2c1 + [H] (hydrogen atom) | 470.5 |
| C-H | OCc1ccc2c(-c3cc[c]cc3)c[nH]c2c1 + [H] (hydrogen atom) | 471.4 |
| C-H | OCc1[c]cc2c(-c3ccccc3)c[nH]c2c1 + [H] (hydrogen atom) | 472.9 |
| C-H | OCc1[c]c2[nH]cc(-c3ccccc3)c2cc1 + [H] (hydrogen atom) | 476.8 |
| C-H | OCc1ccc2c(-c3ccccc3)[c][nH]c2c1 + [H] (hydrogen atom) | 497.7 |
| C-C | OCc1ccc2[c]c[nH]c2c1 + [c]1ccccc1 (phenyl radical) | 524.2 |

O=C(CO)CC1CCC1:

| bond | radicals formed | enthalpy of homolysis (kJ/mol) |
| --- | --- | --- |
| C-H | O=C([CH]O)CC1CCC1 + [H] (hydrogen atom) | 338.5 |
| C-C | O=[C]CC1CCC1 + [CH2]O | 344.6 |
| C-C | [CH2]C(=O)CO + [CH]1CCC1 | 355.6 |
| C-C | O=[C]CO + [CH2]C1CCC1 | 360.0 |
| C-O | [CH2]C(=O)CC1CCC1 + [OH] (hydroxyl radical) | 377.7 |
| C-H | O=C([CH]C1CCC1)CO + [H] (hydrogen atom) | 379.9 |
| C-H | O=C(CO)C[C]1CCC1 + [H] (hydrogen atom) | 410.7 |
| C-H | O=C(CO)CC1C[CH]C1 + [H] (hydrogen atom) | 418.7 |
| C-H | O=C(CO)CC1[CH]CC1 + [H] (hydrogen atom) | 420.6 |
| O-H | [O]CC(=O)CC1CCC1 + [H] (hydrogen atom) | 450.1 |

CSN1CCC(OC(C)=O)C1:

| bond | radicals formed | enthalpy of homolysis (kJ/mol) |
| --- | --- | --- |
| C-S | [CH3] (methyl radical) + CC(=O)OC1CCN([S])C1 | 234.4 |
| N-S | C[S] + CC(=O)OC1CC[N]C1 | 244.6 |
| C-O | CSN1C[CH]CC1 + CC([O])=O | 368.6 |
| C-H | CSN1[CH]C(OC(C)=O)CC1 + [H] (hydrogen atom) | 375.6 |
| C-H | CSN1[CH]CC(OC(C)=O)C1 + [H] (hydrogen atom) | 381.1 |
| C-H | [CH2]SN1CCC(OC(C)=O)C1 + [H] (hydrogen atom) | 392.1 |
| C-C | CSN1CCC(O[C]=O)C1 + [CH3] (methyl radical) | 392.2 |
| C-H | CSN1CC[C](OC(C)=O)C1 + [H] (hydrogen atom) | 410.8 |
| C-H | [CH2]C(=O)OC1CCN(SC)C1 + [H] (hydrogen atom) | 412.0 |
| C-H | CSN1C[CH]C(OC(C)=O)C1 + [H] (hydrogen atom) | 413.4 |
| C-O | CSN1CCC([O])C1 + C[C]=O (acetyl radical) | 414.2 |